**Computed electron affinities of radicals (gas phase, 298.15 K, ±2 kJ/mol)**

radical,anion,electron affinity (kJ/mol)
C#CCC[C](N)C#N,C#CCC[C-](N)C#N,111.5
C=CCC(C)([NH])C#N,C=CCC(C)([NH-])C#N,174.4
C=CC(C)([NH])C#N,C=CC(C)([NH-])C#N,178.3
C#CCCC([NH])C#N,C#CCCC([NH-])C#N,179.4
CC#CC(C)([NH])C#N,CC#CC(C)([NH-])C#N,180.0
C#CCC([NH])(C#N)COC,C#CCC([NH-])(C#N)COC,196.2
C=CCC([NH])(C#N)COc1ccccc1,C=CCC([NH-])(C#N)COc1ccccc1,206.2
C=CCCC([NH])(C#N)c1ccc(Cl)cc1,C=CCCC([NH-])(C#N)c1ccc(Cl)cc1,211.5
C=CCC([NH])(C#N)c1ccc(C(F)(F)F)cc1,C=CCC([NH-])(C#N)c1ccc(C(F)(F)F)cc1,222.1
C=C(C)CC([NH])(C#N)CCO,C=C(C)CC([NH-])(C#N)CCO,226.6
C=C(C)C([NH])(C#N)CO,C=C(C)C([NH-])(C#N)CO,229.0
C=CCC([NH])(C#N)c1ccc(C#N)cc1,C=CCC([NH-])(C#N)c1ccc(C#N)cc1,233.7
C=C(C)CC(N)(C#N)CC[O],C=C(C)CC(N)(C#N)CC[O-],260.9
C=C(C)C(N)(C#N)C[O],C=C(C)C(N)(C#N)C[O-],270.4
C#CCCC(N)([S])C#N,C#CCCC(N)([S-])C#N,293.6
[C]#CCCC(N)C#N,[C-]#CCCC(N)C#N,327.6
[C]#CCCC(N)(S)C#N,[C-]#CCCC(N)(S)C#N,336.6
[C]#CCC(N)(C#N)COC,[C-]#CCC(N)(C#N)COC,344.6